Conformers of NC[C@]1(N)CS[C@H](Br)S1, calculated (isolated molecules, atoms numbered as in the SMILES, hydrogens last, machine-learned potential, ±0.4 kJ/mol):

| conformer | shape | energy above the lowest (kJ/mol) |
| --- | --- | --- |
| 1 | H10-N1-C2-C3 -79°; N1-C2-C3-N4 -61°; C2-C3-N4-H14 47° | 0.0 |
| 2 | H10-N1-C2-C3 66°; N1-C2-C3-N4 175°; C2-C3-N4-H14 62° | 2.5 |
| 3 | H10-N1-C2-C3 -46°; N1-C2-C3-N4 58°; C2-C3-N4-H14 65° | 4.5 |
| 4 | H10-N1-C2-C3 -60°; N1-C2-C3-N4 -60°; C2-C3-N4-H14 65° | 5.6 |
| 5 | H10-N1-C2-C3 -72°; N1-C2-C3-N4 -60°; C2-C3-N4-H14 -64° | 10.0 |